## Enthalpies of isomers, computed (isolated molecules, 298.15 K, ±0.013 eV)

### C10H8BrFO2

isomer	enthalpy above the lowest of these (eV)
O=C(/C=C\[C@H](O)Br)c1ccc(F)cc1	0.000
O=C(/C=C/[C@H](O)Br)c1ccc(F)cc1	0.033

### C9H13N7O3

isomer	enthalpy above the lowest of these (eV)
COC(=O)[C@H]1C[C@H](/C=C(/C=N/O)c2nnn[nH]2)NN1	0.000
COC(=O)[C@H]1C[C@H](/C=C(\C=N\O)c2nnn[nH]2)NN1	0.041
COC(=O)[C@H]1C[C@@H](/C=C(\C=N/O)c2nnn[nH]2)NN1	0.258
COC(=O)[C@H]1C[C@H](/C=C(\C=N/O)c2nnn[nH]2)NN1	0.260

### C14H15BrF3NO2S

isomer	enthalpy above the lowest of these (eV)
CCc1ccccc1NC(=O)[C@H]1[C@H](OC(F)(F)F)S[C@]1(C)Br	0.000
CCc1ccccc1NC(=O)[C@H]1[C@H](OC(F)(F)F)S[C@@]1(C)Br	0.077
CCc1ccccc1NC(=O)[C@H]1[C@@H](OC(F)(F)F)S[C@@]1(C)Br	0.108
CCc1ccccc1NC(=O)[C@H]1[C@@H](OC(F)(F)F)S[C@]1(C)Br	0.157